Enthalpies of isomers, calculated (isolated molecules, 298.15 K, from a machine-learned potential, ±0.01 eV)

C8H8N2O4

isomer                            enthalpy above the lowest of these (eV)
O=[N+]([O-])c1ccc(/C(CO)=N\O)cc1  0.056
O=[N+]([O-])c1ccc(/C(CO)=N/O)cc1  0.000

C9H18S

isomer                      enthalpy above the lowest of these (eV)
CS[C@@H]1CC[C@@H]1C(C)(C)C  0.144
CS[C@@H]1CC[C@H]1C(C)(C)C   0.000